Electron affinities of radicals (computed, isolated molecules, 298.15 K, ±2 kJ/mol)

radical: anion, electron affinity (kJ/mol)
[O]Cc1nc(C(=O)O)co1: O=C(O)c1coc(C[O-])n1, 269.3
[O]C(=O)c1coc(CO)n1: O=C([O-])c1coc(CO)n1, 371.8
[O]C(=O)c1coc(Cl)n1: O=C([O-])c1coc(Cl)n1, 376.3
[O]C(=O)c1coc(F)n1: O=C([O-])c1coc(F)n1, 376.6